**Bond dissociation enthalpies (calculated, isolated molecules, 298.15 K, from a machine-learned potential, ±0.5 kcal/mol)**

CN(C)C1(F)CCC1

{"bond": "C-F", "radicals_formed": "CN(C)[C]1CCC1 + fluorine atom ([F])", "bond_dissociation_enthalpy_kcal_per_mol": 115.1}
{"bond": "C-H", "radicals_formed": "CN(C)C1(F)[CH]CC1 + hydrogen atom ([H])", "bond_dissociation_enthalpy_kcal_per_mol": 101.6}
{"bond": "C-H", "radicals_formed": "CN(C)C1(F)C[CH]C1 + hydrogen atom ([H])", "bond_dissociation_enthalpy_kcal_per_mol": 100.7}
{"bond": "C-H", "radicals_formed": "[CH2]N(C)C1(F)CCC1 + hydrogen atom ([H])", "bond_dissociation_enthalpy_kcal_per_mol": 94.4}
{"bond": "C-N", "radicals_formed": "C[N]C + F[C]1CCC1", "bond_dissociation_enthalpy_kcal_per_mol": 88.4}
{"bond": "C-N", "radicals_formed": "methyl radical ([CH3]) + C[N]C1(F)CCC1", "bond_dissociation_enthalpy_kcal_per_mol": 80.8}

CN(C)C1(F)OCCS1

{"bond": "C-F", "radicals_formed": "CN(C)[C]1OCCS1 + fluorine atom ([F])", "bond_dissociation_enthalpy_kcal_per_mol": 114.6}
{"bond": "C-H", "radicals_formed": "CN(C)C1(F)O[CH]CS1 + hydrogen atom ([H])", "bond_dissociation_enthalpy_kcal_per_mol": 97.7}
{"bond": "C-H", "radicals_formed": "[CH2]N(C)C1(F)OCCS1 + hydrogen atom ([H])", "bond_dissociation_enthalpy_kcal_per_mol": 95.0}
{"bond": "C-H", "radicals_formed": "CN(C)C1(F)OC[CH]S1 + hydrogen atom ([H])", "bond_dissociation_enthalpy_kcal_per_mol": 93.1}
{"bond": "C-N", "radicals_formed": "C[N]C + F[C]1OCCS1", "bond_dissociation_enthalpy_kcal_per_mol": 86.1}
{"bond": "C-N", "radicals_formed": "methyl radical ([CH3]) + C[N]C1(F)OCCS1", "bond_dissociation_enthalpy_kcal_per_mol": 81.8}

CN(C)C1(N)CC1

{"bond": "C-H", "radicals_formed": "CN(C)C1(N)[CH]C1 + hydrogen atom ([H])", "bond_dissociation_enthalpy_kcal_per_mol": 110.4}
{"bond": "N-H", "radicals_formed": "CN(C)C1([NH])CC1 + hydrogen atom ([H])", "bond_dissociation_enthalpy_kcal_per_mol": 96.9}
{"bond": "C-H", "radicals_formed": "[CH2]N(C)C1(N)CC1 + hydrogen atom ([H])", "bond_dissociation_enthalpy_kcal_per_mol": 92.2}
{"bond": "C-N", "radicals_formed": "CN(C)[C]1CC1 + amino radical ([NH2])", "bond_dissociation_enthalpy_kcal_per_mol": 89.4}
{"bond": "C-N", "radicals_formed": "C[N]C + N[C]1CC1", "bond_dissociation_enthalpy_kcal_per_mol": 84.0}
{"bond": "C-N", "radicals_formed": "methyl radical ([CH3]) + C[N]C1(N)CC1", "bond_dissociation_enthalpy_kcal_per_mol": 77.2}